## Enthalpies of homolysis, computed (isolated molecules, 298.15 K, some bonds left out, machine-learned potential, ±0.5 kcal/mol)

### CC(C)(C)CC=CCF

bond,radicals formed,enthalpy of homolysis (kcal/mol)
C-C,C[C](C)C + [CH2]C=CCF,72.5
C-H,CC(C)(C)CC=C[CH]F + [H],84.4
C-C,[CH3] + C[C](C)CC=CCF,87.5
C-H,CC(C)(C)[CH]C=CCF + [H],88.4
C-F,[CH2]C=CCC(C)(C)C + [F],97.3
C-C,[CH2]C(C)(C)C + [CH]=CCF,102.2
C-H,[CH2]C(C)(C)CC=CCF + [H],102.6
C-C,[CH]=CCC(C)(C)C + [CH2]F,102.6
C-H,CC(C)(C)C[C]=CCF + [H],107.8
C-H,CC(C)(C)CC=[C]CF + [H],110.3

### CC(C)CC=CCCN

bond,radicals formed,enthalpy of homolysis (kcal/mol)
C-C,[CH2]C=CCC(C)C + [CH2]N,68.0
C-C,C[CH]C + [CH2]C=CCCN,73.5
C-N,[CH2]CC=CCC(C)C + [NH2],86.3
C-H,CC(C)[CH]C=CCCN + [H],86.5
C-H,CC(C)CC=C[CH]CN + [H],87.1
C-C,[CH3] + C[CH]CC=CCCN,88.7
C-H,CC(C)CC=CC[CH]N + [H],92.1
C-H,C[C](C)CC=CCCN + [H],97.0
N-H,CC(C)CC=CCC[NH] + [H],100.2
C-C,[CH2]C(C)C + [CH]=CCCN,101.2
C-H,[CH2]C(C)CC=CCCN + [H],101.6
C-C,[CH]=CCC(C)C + [CH2]CN,101.7
C-H,CC(C)C[C]=CCCN + [H],108.2
C-H,CC(C)CC=[C]CCN + [H],108.2

### CC(C)CC=CCF

bond,radicals formed,enthalpy of homolysis (kcal/mol)
C-C,C[CH]C + [CH2]C=CCF,73.8
C-H,CC(C)CC=C[CH]F + [H],84.6
C-H,CC(C)[CH]C=CCF + [H],85.4
C-C,[CH3] + C[CH]CC=CCF,88.9
C-H,C[C](C)CC=CCF + [H],97.3
C-F,[CH2]C=CCC(C)C + [F],97.5
C-H,[CH2]C(C)CC=CCF + [H],102.1
C-C,[CH2]C(C)C + [CH]=CCF,102.1
C-C,[CH]=CCC(C)C + [CH2]F,102.6
C-H,CC(C)C[C]=CCF + [H],108.3
C-H,CC(C)CC=[C]CF + [H],110.4

### CC=CCC(=O)OO

bond,radicals formed,enthalpy of homolysis (kcal/mol)
O-O,CC=CCC([O])=O + [OH],46.0
C-H,CC=C[CH]C(=O)OO + [H],81.3
C-O,CC=CC[C]=O + [O]O,82.4
C-H,[CH2]C=CCC(=O)OO + [H],87.7
O-H,CC=CCC(=O)O[O] + [H],96.6
C-C,[CH]=CC + [CH2]C(=O)OO,97.3
C-C,[CH3] + [CH]=CCC(=O)OO,102.4
C-H,C[C]=CCC(=O)OO + [H],108.5
C-H,CC=[C]CC(=O)OO + [H],111.0

### CC=CCC=[N+]=[N-]

bond,radicals formed,enthalpy of homolysis (kcal/mol)
C-C,[CH2]C=CC + [CH]=[N+]=[N-],71.2
C-H,CC=C[CH]C=[N+]=[N-] + [H],78.0
C-C,[CH]=CC + [CH2]C=[N+]=[N-],82.7
C-H,[CH2]C=CCC=[N+]=[N-] + [H],87.6
C-H,CC=CC[C]=[N+]=[N-] + [H],95.8
C-C,[CH3] + [CH]=CCC=[N+]=[N-],102.0
C-H,C[C]=CCC=[N+]=[N-] + [H],108.4
C-H,CC=[C]CC=[N+]=[N-] + [H],108.9

### CC=CCN=[N+]=[N-]

bond,radicals formed,enthalpy of homolysis (kcal/mol)
C-N,[CH2]C=CC + [N]=[N+]=[N-],57.9
C-H,CC=C[CH]N=[N+]=[N-] + [H],79.8
C-H,[CH2]C=CCN=[N+]=[N-] + [H],87.9
C-C,[CH]=CC + [CH2]N=[N+]=[N-],93.2
C-C,[CH3] + [CH]=CCN=[N+]=[N-],102.5
C-H,C[C]=CCN=[N+]=[N-] + [H],108.4
C-H,CC=[C]CN=[N+]=[N-] + [H],110.0

### CC=CCON=O

bond,radicals formed,enthalpy of homolysis (kcal/mol)
N-O,CC=CC[O] + [N]=O,41.8
C-O,[CH2]C=CC + [O]N=O,44.8
C-H,CC=C[CH]ON=O + [H],82.7
C-H,[CH2]C=CCON=O + [H],87.6
C-C,[CH]=CC + [CH2]ON=O,98.7
C-C,[CH3] + [CH]=CCON=O,102.5
C-H,C[C]=CCON=O + [H],108.5
C-H,CC=[C]CON=O + [H],110.1

### CC=CCOS(C)(=O)=O

bond,radicals formed,enthalpy of homolysis (kcal/mol)
C-O,[CH2]C=CC + CS([O])(=O)=O,72.9
C-S,CC=CCO[S](=O)=O + [CH3],77.2
O-S,CC=CC[O] + C[S](=O)=O,81.6
C-H,CC=C[CH]OS(C)(=O)=O + [H],85.5
C-H,[CH2]C=CCOS(C)(=O)=O + [H],86.8
C-C,[CH]=CC + [CH2]OS(C)(=O)=O,101.5
C-C,[CH3] + [CH]=CCOS(C)(=O)=O,102.6
C-H,[CH2]S(=O)(=O)OCC=CC + [H],105.1
C-H,C[C]=CCOS(C)(=O)=O + [H],108.7
C-H,CC=[C]COS(C)(=O)=O + [H],110.9